Computed positions (Å), displacements from the relaxed shape (Å), forces (eV/Å, ±0.009) and work on the way back, half of force times distance (eV), distorted molecules. Atoms in the order of the SMILES, hydrogens last

C=CC/C=N/C[C@@H]1CO1

atom x y z dx dy dz Fx Fy Fz work
C1 1.929 0.199 1.516 -0.011 -0.037 0.033 0.068 3.666 -0.631 0.079
C2 1.715 1.524 1.180 -0.005 -0.006 -0.074 2.321 -0.435 3.397 0.130
C3 0.717 2.110 0.255 -0.030 0.033 0.012 0.679 -1.737 -1.087 0.045
C4 0.265 1.018 -0.707 0.019 -0.014 -0.010 -5.710 1.706 2.883 0.081
N5 -1.000 0.639 -0.682 -0.038 -0.006 -0.002 3.044 1.082 0.375 0.061
C6 -1.283 -0.431 -1.608 0.019 0.002 -0.021 0.241 0.887 2.454 0.023
C7 -1.266 -1.711 -0.888 0.090 0.045 -0.023 -2.082 -3.596 0.384 0.179
C8 -1.386 -1.902 0.604 0.019 -0.046 0.013 0.485 2.312 -0.098 0.049
O9 -0.163 -2.168 -0.152 0.024 -0.055 -0.025 0.220 0.692 0.800 0.026
H10 2.648 -0.077 2.262 -0.002 -0.005 0.025 0.137 0.012 0.118 -0.001
H11 1.445 -0.526 0.958 0.022 0.017 0.022 -0.929 -1.621 -0.730 0.032
H12 2.335 2.283 1.831 0.078 0.012 -0.004 -1.281 -1.315 -1.393 0.055
H13 1.192 2.849 -0.345 -0.052 -0.017 -0.014 0.637 0.805 -0.509 0.020
H14 -0.048 2.637 0.794 0.058 0.105 0.045 -0.763 -0.282 0.113 0.034
H15 0.856 0.636 -1.433 -0.120 0.043 -0.045 2.462 -1.093 -1.980 0.127
H16 -0.568 -0.471 -2.350 0.016 0.053 0.061 1.419 -0.138 -2.032 0.054
H17 -2.235 -0.208 -1.968 0.052 0.030 0.045 -1.634 -0.194 -0.986 0.068
H18 -1.682 -2.566 -1.519 0.085 0.006 -0.070 0.353 1.174 0.794 0.009
H19 -1.841 -2.741 1.123 0.008 -0.011 0.075 0.047 -0.133 -0.599 0.022
H20 -1.384 -0.929 1.241 0.013 0.017 0.068 0.287 -1.793 -1.274 0.057

Sum of the work: 1.149 eV. Energy above the relaxed shape: 1.169 eV

C[C@@H](O)CON=O

atom x y z dx dy dz Fx Fy Fz work
C1 0.638 1.523 -0.870 -0.075 -0.060 -0.106 3.171 -2.615 1.127 0.100
C2 0.506 0.436 0.182 0.092 -0.011 -0.002 -3.800 0.001 2.066 0.177
O3 -0.002 1.072 1.527 -0.038 0.055 0.103 1.451 0.630 -3.466 0.189
C4 -0.652 -0.510 -0.255 0.043 -0.076 0.096 3.205 8.464 -10.940 0.778
O5 -1.006 -1.510 0.347 0.013 -0.059 -0.262 -8.143 -4.964 9.852 1.197
N6 -0.301 -2.566 0.391 0.037 0.089 0.120 7.381 -2.759 -5.481 0.315
O7 -0.318 -3.463 1.148 0.209 0.019 0.073 -2.883 0.824 2.191 0.213
H8 1.385 2.172 -0.450 -0.110 -0.041 -0.103 0.734 0.383 -0.471 0.024
H9 -0.193 2.103 -0.938 -0.016 -0.090 -0.027 -2.735 1.208 -0.464 0.026
H10 0.950 1.004 -1.803 -0.098 -0.202 -0.074 -0.176 0.892 0.490 0.100
H11 1.337 -0.165 0.455 0.029 0.010 0.140 1.236 -0.051 -0.142 -0.008
H12 -0.191 0.326 2.048 0.054 0.024 0.045 -0.398 -1.368 1.223 0.000
H13 -1.463 0.211 -0.621 0.143 0.066 -0.130 0.175 -1.145 1.753 0.139
H14 -0.484 -0.836 -1.438 -0.076 0.073 -0.150 0.785 0.499 2.262 0.181

Sum of the work: 3.431 eV. Energy above the relaxed shape: 3.493 eV

COC[C@@H](N)C[Si](C)(C)C

atom x y z dx dy dz Fx Fy Fz work
C1 -3.637 0.977 2.429 0.107 0.033 0.021 -5.688 -2.788 0.252 0.348
O2 -2.490 0.313 2.172 -0.009 -0.068 0.027 1.020 0.432 1.751 -0.004
C3 -2.064 0.886 1.062 -0.082 0.110 0.176 4.117 -1.936 -7.764 0.959
C4 -0.536 0.211 0.569 0.098 0.100 -0.100 -4.315 -3.203 3.566 0.550
N5 -0.741 -1.340 0.764 -0.045 0.007 0.002 0.347 1.656 -0.745 0.003
C6 0.009 0.474 -0.744 0.044 -0.044 -0.072 -1.440 0.994 0.040 0.055
Si7 1.648 -0.245 -0.982 -0.011 -0.016 0.057 0.422 -0.759 -4.433 0.123
C8 2.584 -0.104 0.484 -0.102 0.143 -0.035 2.728 -5.455 1.720 0.559
C9 1.405 -2.035 -1.808 -0.109 -0.079 -0.071 3.329 -0.588 2.838 0.259
C10 2.550 0.901 -2.262 0.074 0.036 0.059 -6.292 -0.796 -0.623 0.266
H11 -4.095 0.530 3.342 -0.029 -0.056 -0.038 0.547 0.994 -0.237 0.031
H12 -4.487 0.674 1.628 -0.011 0.032 -0.023 1.736 0.502 1.166 0.015
H13 -3.644 2.027 2.344 0.050 -0.010 -0.082 0.576 1.314 0.550 0.015
H14 -2.707 0.499 0.170 -0.028 0.027 0.078 0.534 0.995 1.138 -0.050
H15 -1.869 1.953 0.896 0.010 0.085 0.049 -0.680 0.190 1.170 -0.033
H16 0.055 0.531 1.394 0.031 0.082 -0.079 0.991 0.062 0.522 0.003
H17 -1.267 -1.746 -0.080 -0.026 -0.036 -0.068 0.578 0.917 2.190 0.098
H18 -1.194 -1.420 1.694 -0.001 0.180 0.087 -0.092 -0.488 -1.439 0.106
H19 0.098 1.555 -0.696 0.042 -0.053 0.016 -0.048 0.471 -1.128 0.023
H20 -0.739 0.077 -1.437 -0.011 -0.166 0.041 0.202 0.631 -0.558 0.065
H21 2.178 -0.950 1.155 -0.048 -0.059 -0.114 0.157 1.928 -0.060 0.057
H22 2.739 0.850 0.855 -0.049 0.096 -0.088 -0.004 1.609 1.177 -0.026
H23 3.633 -0.615 0.336 -0.056 0.010 0.019 -1.563 1.305 -0.150 -0.049
H24 2.484 -2.406 -2.146 -0.010 -0.081 -0.100 -2.170 0.804 0.402 0.042
H25 1.172 -2.778 -0.898 0.062 -0.140 0.092 -0.208 1.493 -2.373 0.220
H26 0.761 -1.982 -2.673 -0.101 -0.005 -0.061 -0.404 -0.376 0.128 -0.017
H27 1.901 0.862 -3.240 0.029 -0.068 -0.012 0.541 0.346 1.673 0.014
H28 2.580 1.907 -1.970 -0.038 0.028 -0.027 0.402 1.344 0.437 -0.005
H29 3.362 0.521 -2.659 -0.093 0.046 -0.055 4.677 -1.601 -1.207 0.221

Sum of the work: 3.845 eV. Energy above the relaxed shape: 3.961 eV